# Enthalpies of isomers, computed (gas phase, 298.15 K)

## C17H13N3O (±4 kJ/mol)

isomer,relative enthalpy (kJ/mol)
NC(=O)c1cccc(/C=N/c2ccnc3ccccc23)c1,0.0
c1ccc2c(COc3cccc4nn[nH]c34)cccc2c1,137.4

## C6H9BO5 (±0.9 kJ/mol)

isomer,relative enthalpy (kJ/mol)
O=C1OC[C@@H](B(O)O)[C@@H]1[C@@H]1CO1,0.0
O=C1OC[C@@H](B(O)O)[C@@H]1[C@H]1CO1,1.7
O=C1OC[C@@H](B(O)O)[C@H]1[C@H]1CO1,12.6
O=C1OC[C@@H](B(O)O)[C@H]1[C@@H]1CO1,15.0